Calculated positions (Å) and forces (eV/Å, ±0.009), a distorted molecule. Atoms in the order of the SMILES, hydrogens last

N#CC[C@H](C(=O)O)c1ccc(N)cc1:

Energy above the relaxed shape: 6.95 eV

atom x y z Fx Fy Fz
N1 -3.23 -2.26 0.07 -2.87 -1.06 2.47
C2 -2.33 -2.00 -0.55 4.76 2.60 -5.44
C3 -1.33 -1.43 -1.73 -4.37 -0.88 0.03
C4 -0.90 -0.05 -1.49 -0.07 1.43 0.72
C5 0.05 0.48 -2.47 0.11 -3.04 -7.69
O6 0.58 -0.36 -3.39 -1.47 4.22 4.81
O7 -0.01 1.82 -2.76 1.25 -2.05 0.66
C8 -0.15 0.18 -0.28 0.44 1.31 6.77
C9 -0.86 0.97 0.92 30.19 -9.23 0.38
C10 -0.01 1.04 2.06 -4.50 1.20 -0.44
C11 1.22 0.47 2.23 0.08 1.34 -1.26
N12 1.94 0.78 3.36 1.07 -3.47 5.70
C13 1.87 -0.06 1.17 -0.43 -3.28 -2.44
C14 1.17 -0.38 -0.02 -3.97 4.24 2.68
H15 -1.79 -1.50 -2.78 -0.12 -0.03 1.79
H16 -0.53 -2.05 -1.84 2.60 -2.12 0.21
H17 -1.74 0.61 -1.41 -0.49 0.41 -0.48
H18 0.67 1.84 -3.46 -0.31 0.53 0.01
H19 -1.63 1.14 0.84 -25.10 6.24 -2.35
H20 -0.47 1.55 2.92 0.50 -0.29 -0.28
H21 2.47 -0.12 3.69 -0.22 2.15 -1.61
H22 1.34 0.67 4.24 0.27 1.32 -1.79
H23 2.76 -0.67 1.27 0.51 0.65 0.33
H24 1.53 -0.86 -0.81 2.15 -2.19 -2.77